# Calculated reaction enthalpies from bond strengths (gas phase, 298.15 K, bond dissociation enthalpies in kJ/mol, ±3 kJ/mol)

CSC1CC(c2ccccc2)OC1=O + ClCl → CSC1CC(c2cccc(Cl)c2)OC1=O + Cl
Broken: C-H in CSC1CC(c2ccccc2)OC1=O 471.8, Cl-Cl in ClCl 242.0
Formed: C-Cl in CSC1CC(c2cccc(Cl)c2)OC1=O 404.7, H-Cl in Cl 431.1
ΔH = 713.8 - 835.8 = -122.0 kJ/mol